Electron affinities of radicals, calculated (isolated molecules, 298.15 K, machine-learned potential, ±0.5 kcal/mol):

radical	anion	electron affinity (kcal/mol)
[O]CCN1C=CCC1	[O-]CCN1C=CCC1	45.5